## Computed bonds broken and formed (gas phase, 298.15 K, bond dissociation enthalpies in kJ/mol, from a machine-learned potential, ±2 kJ/mol)

CC(=O)c1cocc1CN + Cl (hydrogen chloride) → CC(=O)c1coc(Cl)c1CN + [H][H] (hydrogen)
Broken: C-H in CC(=O)c1cocc1CN 504.0, Cl-H in Cl (hydrogen chloride) 431.1
Formed: C-Cl in CC(=O)c1coc(Cl)c1CN 426.3, H-H in [H][H] (hydrogen) 435.4
ΔH = 935.1 - 861.7 = 73.4 kJ/mol

O=CCNC(=O)NCS + F (hydrogen fluoride) → FCS + NC(=O)NCC=O
Broken: C-N in O=CCNC(=O)NCS 362.9, F-H in F (hydrogen fluoride) 570.3
Formed: C-F in FCS 441.7, N-H in NC(=O)NCC=O 453.6
ΔH = 933.2 - 895.3 = 37.9 kJ/mol

C=Cc1ccc(N)cc1 + ClCl (chlorine) → C=CCl (vinyl chloride) + Nc1ccc(Cl)cc1
Broken: C-C in C=Cc1ccc(N)cc1 489.3, Cl-Cl in ClCl (chlorine) 242.0
Formed: C-Cl in C=CCl (vinyl chloride) 396.0, C-Cl in Nc1ccc(Cl)cc1 408.5
ΔH = 731.3 - 804.5 = -73.2 kJ/mol